Electron affinities of radicals, calculated (gas phase, 298.15 K, ±2 kJ/mol)

radical	anion	electron affinity (kJ/mol)
C=CC([S])NC(=O)c1ccccc1	C=CC([S-])NC(=O)c1ccccc1	263.4
C=CC(S)[N]C(=O)c1ccccc1	C=CC(S)[N-]C(=O)c1ccccc1	322.8